Conformers (calculated, isolated molecules, atoms numbered as in the SMILES, hydrogens last, from a machine-learned potential, ±0.004 eV):

CN(C)CC(=O)/C=C/CS(C)(=O)=O

conformer	shape	energy above the lowest (eV)
1	C1-N2-C4-C5 -171°; N2-C4-C5-O6 -121°; C4-C5-C7-C8 12°; C7-C8-C9-S10 124°; C8-C9-S10-C11 -54°	0.000
2	C1-N2-C4-C5 -68°; N2-C4-C5-O6 139°; C4-C5-C7-C8 179°; C7-C8-C9-S10 118°; C8-C9-S10-C11 -63°	0.018
3	C1-N2-C4-C5 68°; N2-C4-C5-O6 -138°; C4-C5-C7-C8 -177°; C7-C8-C9-S10 90°; C8-C9-S10-C11 56°	0.041
4	C1-N2-C4-C5 -72°; N2-C4-C5-O6 2°; C4-C5-C7-C8 -1°; C7-C8-C9-S10 -117°; C8-C9-S10-C11 68°	0.083

CN(C)CC(=O)/C=C\CS(C)(=O)=O

conformer	shape	energy above the lowest (eV)
1	C1-N2-C4-C5 -69°; N2-C4-C5-O6 141°; C4-C5-C7-C8 163°; C7-C8-C9-S10 109°; C8-C9-S10-C11 -68°	0.000
2	C1-N2-C4-C5 67°; N2-C4-C5-O6 -136°; C4-C5-C7-C8 165°; C7-C8-C9-S10 106°; C8-C9-S10-C11 -68°	0.008
3	C1-N2-C4-C5 -69°; N2-C4-C5-O6 143°; C4-C5-C7-C8 160°; C7-C8-C9-S10 -99°; C8-C9-S10-C11 178°	0.046
4	C1-N2-C4-C5 65°; N2-C4-C5-O6 2°; C4-C5-C7-C8 159°; C7-C8-C9-S10 109°; C8-C9-S10-C11 -69°	0.072